# Isomers, calculated (gas phase, 298.15 K)

## C8H10F2O2 (±0.01 eV)

| isomer | ΔH relative to the lowest isomer listed (eV) |
| --- | --- |
| C=CC[C@@H]1COC(=O)[C@H]1C(F)F | 0.000 |
| C=CC[C@@H]1COC(=O)[C@@H]1C(F)F | 0.100 |

## C5H3BrN2O (±0.018 eV)

| isomer | ΔH relative to the lowest isomer listed (eV) |
| --- | --- |
| O=Cc1ccnc(Br)n1 | 0.000 |
| O=Cc1cnc(Br)nc1 | 0.047 |
| O=Cc1nccc(Br)n1 | 0.066 |
| O=Cc1cnc(Br)cn1 | 0.145 |
| O=Cc1ncc(Br)cn1 | 0.159 |

## C9H13F3O2 (±0.01 eV)

| isomer | ΔH relative to the lowest isomer listed (eV) |
| --- | --- |
| CC(C)(C)[C@@H]1C[C@H](C(F)(F)F)C(=O)O1 | 0.000 |
| CC(C)(C)[C@@H]1C[C@@H](C(F)(F)F)C(=O)O1 | 0.010 |

## C11H14F3NO9 (±0.015 eV)

| isomer | ΔH relative to the lowest isomer listed (eV) |
| --- | --- |
| CC(=O)[C@@H]1[C@@H](OC(F)(F)F)O[C@](O)(C(C)=O)[C@@H]([N+](=O)[O-])[C@@H]1OCO | 0.000 |
| CC(=O)[C@@H]1[C@@H](OC(F)(F)F)O[C@@](O)(C(C)=O)[C@H]([N+](=O)[O-])[C@@H]1OCO | 0.033 |
| CC(=O)[C@@H]1[C@H](OC(F)(F)F)O[C@@](O)(C(C)=O)[C@H]([N+](=O)[O-])[C@@H]1OCO | 0.124 |
| CC(=O)[C@@H]1[C@@H](OC(F)(F)F)O[C@](O)(C(C)=O)[C@H]([N+](=O)[O-])[C@@H]1OCO | 0.201 |

## C6H8O4 (±0.02 eV)

| isomer | ΔH relative to the lowest isomer listed (eV) |
| --- | --- |
| CCC(=O)C(=O)OC(C)=O | 0.000 |
| COC(=O)C(=O)CC(C)=O | 0.513 |
| O=CC(=O)CC(=O)CCO | 1.091 |
| COCC(=O)CC(=O)C=O | 1.646 |
| COCC(=O)C(=O)[C@@H]1CO1 | 2.803 |

## C7H9F3O2 (±0.02 eV)

| isomer | ΔH relative to the lowest isomer listed (eV) |
| --- | --- |
| C=C[C@@H](C)OC(=O)CC(F)(F)F | 0.000 |
| C=C[C@@H](OC(=O)CC)C(F)(F)F | 0.046 |
| C=C[C@@H](CF)OC(=O)CC(F)F | 0.637 |
| C=C[C@@H](OC(=O)CCF)C(F)F | 0.697 |

## C10H16O2 (±0.01 eV)

| isomer | ΔH relative to the lowest isomer listed (eV) |
| --- | --- |
| COC/C=C/C=C/C=C/COC | 0.000 |
| COC/C=C/C=C\C=C\COC | 0.065 |
| COC\C=C/C=C/C=C/COC | 0.065 |
| COC\C=C/C=C/C=C\COC | 0.137 |

## C9H13NO (±0.009 eV)

| isomer | ΔH relative to the lowest isomer listed (eV) |
| --- | --- |
| N#C[C@H]1CC[C@@H]([C@@H]2CO2)CC1 | 0.000 |
| N#C[C@H]1CC[C@H]([C@@H]2CO2)CC1 | 0.008 |